# Effects of one substituent, computed (isolated molecules, 298.15 K, from a machine-learned potential, ±0.5 kcal/mol)

## Bond dissociation enthalpy

substituent	molecule	product	bond dissociation enthalpy (kcal/mol)
benzyl	CC(=O)CNC(=O)CCc1ccccc1	CC(=O)[CH]NC(=O)CCc1ccccc1 + [H]	80.4
phenyl	CC(=O)CNC(=O)Cc1ccccc1	CC(=O)[CH]NC(=O)Cc1ccccc1 + [H]	80.6
dimethylamino	CC(=O)CNC(=O)CN(C)C	CC(=O)[CH]NC(=O)CN(C)C + [H]	81.1
tert-butyl	CC(=O)CNC(=O)CC(C)(C)C	CC(=O)[CH]NC(=O)CC(C)(C)C + [H]	81.1
aminomethyl	CC(=O)CNC(=O)CCN	CC(=O)[CH]NC(=O)CCN + [H]	81.1
H	CC(=O)CNC(C)=O	CC(=O)[CH]NC(C)=O + [H]	81.3
isopropyl	CC(=O)CNC(=O)CC(C)C	CC(=O)[CH]NC(=O)CC(C)C + [H]	81.4
methoxy	COCC(=O)NCC(C)=O	COCC(=O)N[CH]C(C)=O + [H]	81.5
cyclopropyl	CC(=O)CNC(=O)CC1CC1	CC(=O)[CH]NC(=O)CC1CC1 + [H]	81.6
mercapto	CC(=O)CNC(=O)CS	CC(=O)[CH]NC(=O)CS + [H]	82.0
ethynyl	C#CCC(=O)NCC(C)=O	C#CCC(=O)N[CH]C(C)=O + [H]	82.0
acetoxy	CC(=O)CNC(=O)COC(C)=O	CC(=O)[CH]NC(=O)COC(C)=O + [H]	82.0
formyl	CC(=O)CNC(=O)CC=O	CC(=O)[CH]NC(=O)CC=O + [H]	82.2
hydroxymethyl	CC(=O)CNC(=O)CCO	CC(=O)[CH]NC(=O)CCO + [H]	82.3
chloro	CC(=O)CNC(=O)CCl	CC(=O)[CH]NC(=O)CCl + [H]	82.7
trifluoromethyl	CC(=O)CNC(=O)CC(F)(F)F	CC(=O)[CH]NC(=O)CC(F)(F)F + [H]	82.8
carbamoyl	CC(=O)CNC(=O)CC(N)=O	CC(=O)[CH]NC(=O)CC(N)=O + [H]	82.9
trifluoromethoxy	CC(=O)CNC(=O)COC(F)(F)F	CC(=O)[CH]NC(=O)COC(F)(F)F + [H]	82.9
cyano	CC(=O)CNC(=O)CC#N	CC(=O)[CH]NC(=O)CC#N + [H]	83.3
carboxy	CC(=O)CNC(=O)CC(=O)O	CC(=O)[CH]NC(=O)CC(=O)O + [H]	84.0

substituent	molecule	product	bond dissociation enthalpy (kcal/mol)
dimethylamino	CN(C)COC(=N)CBr	CN(C)CO[C]=N + [CH2]Br	91.0
dimethylphosphino	CP(C)COC(=N)CBr	CP(C)CO[C]=N + [CH2]Br	92.0
tert-butyl	CC(C)(C)COC(=N)CBr	CC(C)(C)CO[C]=N + [CH2]Br	92.3
vinyl	C=CCOC(=N)CBr	C=CCO[C]=N + [CH2]Br	92.3
H	COC(=N)CBr	CO[C]=N + [CH2]Br	92.6
methylsulfinyl	CS(=O)COC(=N)CBr	CS(=O)CO[C]=N + [CH2]Br	93.5
difluoromethyl	N=C(CBr)OCC(F)F	N=[C]OCC(F)F + [CH2]Br	93.6
cyano	N#CCOC(=N)CBr	N#CCO[C]=N + [CH2]Br	93.7

## Deprotonation enthalpy

substituent	molecule	product	deprotonation enthalpy (kcal/mol)
cyano	N#Cc1nc(Cl)c[nH]1	N#Cc1nc(Cl)c[n-]1	320.8
methylsulfonyl	CS(=O)(=O)c1nc(Cl)c[nH]1	CS(=O)(=O)c1nc(Cl)c[n-]1	323.5
trifluoromethyl	FC(F)(F)c1nc(Cl)c[nH]1	FC(F)(F)c1nc(Cl)c[n-]1	325.9
carboxy	O=C(O)c1nc(Cl)c[nH]1	O=C(O)c1nc(Cl)c[n-]1	326.0
chloro	Clc1c[nH]c(Cl)n1	Clc1c[n-]c(Cl)n1	330.3
fluoro	Fc1nc(Cl)c[nH]1	Fc1nc(Cl)c[n-]1	330.8
acetoxy	CC(=O)Oc1nc(Cl)c[nH]1	CC(=O)Oc1nc(Cl)c[n-]1	330.9
ethynyl	C#Cc1nc(Cl)c[nH]1	C#Cc1nc(Cl)c[n-]1	333.0
hydroxymethyl	OCc1nc(Cl)c[nH]1	OCc1nc(Cl)c[n-]1	333.7
carbamoyl	NC(=O)c1nc(Cl)c[nH]1	NC(=O)c1nc(Cl)c[n-]1	334.9
acetamido	CC(=O)Nc1nc(Cl)c[nH]1	CC(=O)Nc1nc(Cl)c[n-]1	335.1
vinyl	C=Cc1nc(Cl)c[nH]1	C=Cc1nc(Cl)c[n-]1	336.2
aminomethyl	NCc1nc(Cl)c[nH]1	NCc1nc(Cl)c[n-]1	339.5
dimethylamino	CN(C)c1nc(Cl)c[nH]1	CN(C)c1nc(Cl)c[n-]1	339.9
H	Clc1c[nH]cn1	Clc1c[n-]cn1	340.0
isopropyl	CC(C)c1nc(Cl)c[nH]1	CC(C)c1nc(Cl)c[n-]1	340.2
cyclopropyl	Clc1c[nH]c(C2CC2)n1	Clc1c[n-]c(C2CC2)n1	340.3
methoxy	COc1nc(Cl)c[nH]1	COc1nc(Cl)c[n-]1	340.5
ethyl	CCc1nc(Cl)c[nH]1	CCc1nc(Cl)c[n-]1	340.8
amino	Nc1nc(Cl)c[nH]1	Nc1nc(Cl)c[n-]1	341.0